# Calculated isomers (gas phase, 298.15 K)

## C6H7FO3 (±0.2 kcal/mol)

{"isomer": "CC(=O)[C@@H]1COC(=O)[C@@H]1F", "enthalpy_above_the_lowest_of_these_kcal_per_mol": 0.6}
{"isomer": "CC(=O)[C@@H]1COC(=O)[C@H]1F", "enthalpy_above_the_lowest_of_these_kcal_per_mol": 0.0}

## C6H7NO3 (±0.5 kcal/mol)

{"isomer": "CC(=O)C=C=CC[N+](=O)[O-]", "enthalpy_above_the_lowest_of_these_kcal_per_mol": 104.6}
{"isomer": "O=C[C@@H]1C(=O)N[C@H]1[C@@H]1CO1", "enthalpy_above_the_lowest_of_these_kcal_per_mol": 50.3}
{"isomer": "COCC(=O)C(=O)CC#N", "enthalpy_above_the_lowest_of_these_kcal_per_mol": 40.3}
{"isomer": "CC(=O)CC(=O)OCC#N", "enthalpy_above_the_lowest_of_these_kcal_per_mol": 14.0}
{"isomer": "CC(=O)C[C@@H](C#N)C(=O)O", "enthalpy_above_the_lowest_of_these_kcal_per_mol": 0.0}

## C5H10NO2P (±0.4 kcal/mol)

{"isomer": "CP(C)C/C(C=O)=N\\O", "enthalpy_above_the_lowest_of_these_kcal_per_mol": 52.3}
{"isomer": "CP(C)[C@@H]1O[C@H]1C(N)=O", "enthalpy_above_the_lowest_of_these_kcal_per_mol": 27.0}
{"isomer": "CP(C)[N@@]1C[C@@H]1C(=O)O", "enthalpy_above_the_lowest_of_these_kcal_per_mol": 21.1}
{"isomer": "CP(C)C(=N)CC(=O)O", "enthalpy_above_the_lowest_of_these_kcal_per_mol": 9.2}
{"isomer": "CP(C)CC(=O)C(N)=O", "enthalpy_above_the_lowest_of_these_kcal_per_mol": 0.0}

## C11H12N2O5 (±0.8 kcal/mol)

{"isomer": "COCCC(=O)O/N=C/c1ccc([N+](=O)[O-])cc1", "enthalpy_above_the_lowest_of_these_kcal_per_mol": 62.8}
{"isomer": "COC(=O)CC(=N)OCc1ccc([N+](=O)[O-])cc1", "enthalpy_above_the_lowest_of_these_kcal_per_mol": 20.7}
{"isomer": "CO/C(Cc1ccc([N+](=O)[O-])cc1)=N/CC(=O)O", "enthalpy_above_the_lowest_of_these_kcal_per_mol": 17.4}
{"isomer": "COC(=O)CC(=O)NCc1ccc([N+](=O)[O-])cc1", "enthalpy_above_the_lowest_of_these_kcal_per_mol": 2.0}
{"isomer": "O=CN(CCC(=O)O)Cc1ccc([N+](=O)[O-])cc1", "enthalpy_above_the_lowest_of_these_kcal_per_mol": 0.0}

## C15H23N3O3 (±0.3 kcal/mol)

{"isomer": "CC(C)(C)[C@@]1(C(=O)Oc2cn[nH]c2)CCC[C@H](C(N)=O)C1", "enthalpy_above_the_lowest_of_these_kcal_per_mol": 0.9}
{"isomer": "CC(C)(C)[C@@]1(C(=O)Oc2cn[nH]c2)CCC[C@@H](C(N)=O)C1", "enthalpy_above_the_lowest_of_these_kcal_per_mol": 0.0}

## C7H12F2NO3P (±0.2 kcal/mol)

{"isomer": "C[P@@](CF)O[C@@H]1[C@H](F)CO[C@H]1C(N)=O", "enthalpy_above_the_lowest_of_these_kcal_per_mol": 3.2}
{"isomer": "C[P@@](CF)O[C@@H]1[C@@H](C(N)=O)OC[C@@H]1F", "enthalpy_above_the_lowest_of_these_kcal_per_mol": 2.5}
{"isomer": "C[P@@](CF)O[C@@H]1[C@H](F)CO[C@@H]1C(N)=O", "enthalpy_above_the_lowest_of_these_kcal_per_mol": 1.7}
{"isomer": "C[P@@](CF)O[C@@H]1[C@@H](F)CO[C@H]1C(N)=O", "enthalpy_above_the_lowest_of_these_kcal_per_mol": 0.0}

## C13H12ClFN4O3 (±0.3 kcal/mol)

{"isomer": "O=C(N/C=C/c1nnoc1F)Nc1cccc(Cl)c1CCO", "enthalpy_above_the_lowest_of_these_kcal_per_mol": 0.9}
{"isomer": "O=C(N/C=C\\c1nnoc1F)Nc1cccc(Cl)c1CCO", "enthalpy_above_the_lowest_of_these_kcal_per_mol": 0.0}

## C6H8ClF3 (±0.2 kcal/mol)

{"isomer": "FC(F)[C@H]1C[C@@H](Cl)[C@@H](F)C1", "enthalpy_above_the_lowest_of_these_kcal_per_mol": 2.0}
{"isomer": "FC(F)[C@@H]1C[C@@H](Cl)[C@@H](F)C1", "enthalpy_above_the_lowest_of_these_kcal_per_mol": 1.8}
{"isomer": "FC(F)[C@@H]1C[C@@H](F)[C@H](Cl)C1", "enthalpy_above_the_lowest_of_these_kcal_per_mol": 0.1}
{"isomer": "FC(F)[C@@H]1C[C@H](F)[C@@H](Cl)C1", "enthalpy_above_the_lowest_of_these_kcal_per_mol": 0.0}